**Computed conformers of C=CC(C=C)O/C=C\COC (isolated molecules, atoms numbered as in the SMILES, hydrogens last, ±0.4 kJ/mol)**

| conformer | shape | energy above the lowest (kJ/mol) |
| --- | --- | --- |
| 1 | C1-C2-C3-C4 -120°; C2-C3-C4-C5 -117°; C2-C3-O6-C7 167°; C3-O6-C7-C8 -180°; C7-C8-C9-O10 106° | 0.00 |
| 2 | C1-C2-C3-C4 115°; C2-C3-C4-C5 118°; C2-C3-O6-C7 69°; C3-O6-C7-C8 178°; C7-C8-C9-O10 108° | 0.02 |
| 3 | C1-C2-C3-C4 18°; C2-C3-C4-C5 -117°; C2-C3-O6-C7 167°; C3-O6-C7-C8 172°; C7-C8-C9-O10 -110° | 1.18 |
| 4 | C1-C2-C3-C4 118°; C2-C3-C4-C5 115°; C2-C3-O6-C7 -169°; C3-O6-C7-C8 165°; C7-C8-C9-O10 -136° | 2.58 |
| 5 | C1-C2-C3-C4 127°; C2-C3-C4-C5 -119°; C2-C3-O6-C7 -159°; C3-O6-C7-C8 -161°; C7-C8-C9-O10 127° | 3.28 |